Distorted molecules: calculated positions (Å), displacements from the relaxed shape (Å), forces (eV/Å, ±0.009) and work on the way back, half of force times distance (eV); atoms in the order of the SMILES, hydrogens last

## C=C/C=C(\OC)C(=O)C(=C)C

atom x y z dx dy dz Fx Fy Fz work
C1 -1.45 -1.56 -3.06 -0.05 0.07 0.08 0.53 -3.72 -2.91 0.26
C2 -1.42 -0.62 -2.17 0.00 -0.01 0.10 -1.59 2.86 -1.06 0.07
C3 -0.38 -0.44 -1.23 0.07 0.02 -0.01 0.60 -0.55 1.59 -0.01
C4 -0.43 0.60 -0.37 -0.01 0.02 -0.02 1.91 -2.07 0.31 0.03
O5 -1.32 1.52 -0.55 0.00 -0.06 -0.05 -2.04 3.31 1.08 0.13
C6 -1.70 2.31 0.63 0.02 0.03 -0.04 -0.87 -3.58 1.45 0.09
C7 0.68 0.82 0.63 -0.02 0.06 0.02 -2.33 -10.20 -2.56 0.31
O8 1.04 1.85 0.88 -0.05 -0.04 0.00 3.31 9.99 2.62 0.28
C9 1.40 -0.41 1.22 0.03 0.01 -0.01 -0.92 -0.70 0.58 0.02
C10 0.70 -1.53 1.52 0.02 0.00 0.01 -1.12 0.22 -0.44 0.01
C11 2.83 -0.20 1.67 0.04 0.00 0.02 -1.43 0.86 -1.87 0.05
H12 -0.66 -2.38 -3.04 -0.01 0.02 0.05 -1.13 1.13 -0.04 -0.02
H13 -2.16 -1.65 -3.95 -0.01 0.07 -0.03 0.83 0.38 1.63 0.02
H14 -2.15 0.23 -2.33 0.03 0.07 0.02 0.77 -0.98 0.66 0.02
H15 0.39 -1.22 -1.11 0.06 -0.01 0.02 -0.41 0.54 -0.15 0.02
H16 -1.93 1.59 1.52 -0.05 0.01 0.02 0.79 1.08 -1.56 0.03
H17 -1.02 3.03 0.97 -0.04 0.01 0.01 1.31 0.78 -0.07 0.02
H18 -2.64 2.75 0.47 0.02 -0.01 0.05 -1.10 0.63 -0.95 0.04
H19 1.16 -2.36 2.11 0.00 -0.01 0.07 -0.47 0.72 -0.64 0.03
H20 -0.41 -1.63 1.18 -0.06 0.01 -0.06 2.17 0.08 0.77 0.09
H21 3.15 -1.08 2.13 -0.04 0.01 -0.01 0.72 -1.29 0.91 0.03
H22 2.88 0.65 2.31 0.02 0.00 -0.01 0.29 0.39 0.32 0.00
H23 3.42 -0.03 0.76 0.01 -0.05 -0.02 0.18 0.13 0.35 0.01

Sum of the work: 1.51 eV. Energy above the relaxed shape: 1.48 eV

## N#CCOCc1cccs1

atom x y z dx dy dz Fx Fy Fz work
N1 -1.80 2.30 -2.02 -0.15 0.03 0.03 0.10 -3.77 6.09 -0.03
C2 -1.77 1.70 -0.94 -0.10 -0.18 0.02 -0.02 4.69 -9.39 0.51
C3 -1.60 1.33 0.41 0.04 -0.04 -0.01 2.34 -0.99 -2.17 -0.08
O4 -0.51 1.86 0.95 -0.03 0.10 -0.16 4.11 2.35 3.89 0.26
C5 0.93 1.42 0.61 0.20 0.10 0.12 -6.98 0.34 -7.66 1.14
C6 0.83 0.04 0.31 0.03 0.21 -0.01 0.60 -8.72 -2.27 0.90
C7 0.91 -0.93 -0.95 0.12 -0.07 -0.10 -2.20 4.62 1.09 0.35
C8 0.81 -2.32 -0.67 -0.01 -0.05 -0.01 1.27 0.98 0.24 0.03
C9 0.91 -2.59 0.81 0.06 0.02 0.15 -0.67 -3.57 -6.39 0.54
S10 0.67 -1.22 1.57 -0.17 0.01 -0.10 0.61 3.88 2.83 0.17
H11 -1.67 0.33 0.48 0.06 0.05 0.11 -0.19 -3.72 0.47 0.07
H12 -2.38 1.73 0.82 0.10 -0.04 -0.15 -4.23 2.12 3.05 0.48
H13 1.65 1.62 1.28 0.13 -0.06 0.13 1.88 1.90 2.37 -0.22
H14 0.77 1.90 -0.57 -0.08 0.12 -0.08 2.21 -0.66 3.15 0.25
H15 0.59 -0.30 -1.94 -0.16 0.08 -0.12 1.35 -2.16 1.99 0.31
H16 0.85 -2.97 -1.63 0.03 0.03 -0.17 -0.06 0.47 2.30 0.19
H17 0.89 -3.70 1.10 0.01 -0.10 0.01 -0.11 2.24 0.39 0.11

Sum of the work: 4.99 eV. Energy above the relaxed shape: 5.37 eV